**Binding of pairs of molecules, calculated (gas phase, best geometry found, against the relaxed molecules far apart, from a machine-learned potential, ±0.4 kJ/mol)**

pair: binding energy (kJ/mol) | closest contact
- pyridinium (c1cc[nH+]cc1) with c1cnc[nH]1: 121 | H···N 1.59 Å
- [SiH3][C@@H]1CS1 with hydrogen cyanide (C#N): 18 | S···H 2.54 Å
- pyridinium (c1cc[nH+]cc1) with water (O): 70 | H···O 1.71 Å
- fluorobenzene (Fc1ccccc1) with hydrogen ([H][H]): 4 | C···H 3.03 Å
- N[C@@H](Br)CO with methylamine (CN): 21 | H···N 1.87 Å
- C=C(O)CC#N with methanol (CO): 35 | H···O 1.80 Å
- CCC=S with methanethiol (CS): 15 | H···H 2.53 Å
- CC=C=CCCl with chloroform (ClC(Cl)Cl): 22 | Cl···H 2.61 Å
- guanidinium (NC(N)=[NH2+]) with methyl formate (COC=O): 82 | H···O 1.93 Å
- CSC1=CCC1 with methylamine (CN): 18 | H···H 2.45 Å
- acetic acid (CC(=O)O) with butane (CCCC): 11 | H···H 2.55 Å
- CC[C@@H](C)SC with acetylene (C#C): 12 | H···H 2.63 Å

21
c1cc[nH+]cc1 and c1cnc[nH]1, binding energy 121 kJ/mol
C 2.0213 -1.2076 2.8751
C 0.7709 -1.7506 2.5994
C 0.0715 -1.2842 1.5042
N 0.5923 -0.3266 0.7269
C 1.7924 0.2135 0.9730
C 2.5396 -0.2128 2.0529
H 2.5881 -1.5570 3.7254
H 0.3430 -2.5216 3.2200
H -0.9028 -1.6508 1.2194
H 0.0172 0.0210 -0.1278
H 2.1196 0.9804 0.2878
H 3.5054 0.2277 2.2428
C -2.4854 1.6416 -2.4372
C -1.9109 1.4420 -1.2190
N -0.8759 0.5360 -1.3376
C -0.8321 0.1982 -2.6123
N -1.7856 0.8432 -3.3081
H -3.3032 2.2602 -2.7539
H -2.1712 1.8875 -0.2764
H -0.1412 -0.4936 -3.0598
H -1.9529 0.7534 -4.2948

13
[SiH3][C@@H]1CS1 and C#N, binding energy 18 kJ/mol
Si -1.8150 -1.2699 -0.3976
C -0.2632 -0.2774 -0.1114
C -0.2931 0.8968 0.7979
S -0.2746 1.3484 -0.9549
H -1.8712 -1.7183 -1.7993
H -2.9549 -0.3879 -0.0891
H -1.8317 -2.4485 0.4922
H 0.6968 -0.7787 -0.1818
H -1.2187 1.1298 1.3059
H 0.6097 1.1344 1.3441
C 3.0620 0.8078 -0.1576
N 3.9015 0.3277 0.4723
H 2.2524 1.2359 -0.7207

15
c1cc[nH+]cc1 and O, binding energy 70 kJ/mol
C -0.5387 1.3331 1.7727
C -0.1024 1.9031 0.5807
C 0.2162 1.0766 -0.4760
N 0.1013 -0.2530 -0.3401
C -0.3180 -0.8319 0.7951
C -0.6488 -0.0496 1.8815
H -0.7900 1.9635 2.6128
H -0.0076 2.9711 0.4678
H 0.5629 1.4325 -1.4330
H 0.3466 -0.8560 -1.1414
H -0.3718 -1.9089 0.7918
H -0.9832 -0.5186 2.7929
O 0.7531 -1.8624 -2.4671
H 1.6074 -2.2543 -2.6605
H 0.1729 -2.1450 -3.1771